Calculated geometry (isolated molecules, Å, at the energy minimum)

15
C4H6BrNO3
H 0.7811 1.1238 -0.7754
H -2.5886 1.8702 1.2012
C 0.9967 -0.8384 0.0459
O -1.7402 -0.0786 1.1532
N 1.7164 -1.4349 -1.1330
Br 2.3452 -0.3288 1.3297
H -0.1795 1.2856 1.5728
C -2.1094 1.1610 0.5403
C 0.1438 0.3305 -0.3887
H 0.4261 -1.6468 0.4867
H -0.5051 -0.0162 -1.1960
C -0.7051 0.8205 0.7471
O 2.2211 -0.6642 -1.9306
H -2.5325 1.0685 -0.4520
O 1.7301 -2.6521 -1.2013
SMILES: O=[N+]([O-])[C@@H](Br)C[C@H]1CO1